Enthalpies of isomers, calculated (isolated molecules, 298.15 K)

C4H6FNOS (±0.8 kJ/mol)

isomer: relative enthalpy (kJ/mol)
O=C1N[C@@H](CF)[C@H]1S: 1.8
O=C1N[C@@H](CF)[C@@H]1S: 0.0

C7H14O3 (±0.8 kJ/mol)

C=CCC[C@@H](O)[C@@H](O)OC: 1.1
C=CCC[C@@H](O)[C@H](O)OC: 0.0

C7H9NOS (±1.9 kJ/mol)

OCC/C=C/c1cscn1: 56.2
CC(C)c1scnc1C=O: 3.0
CCCC(=O)c1ccsn1: 0.5
Cc1nc(CCC=O)cs1: 0.0

C10H10F3N3S (±1.1 kJ/mol)

N#CN([C@@H]1Cc2ccsc2C[C@@H]1N)C(F)(F)F: 4.5
N#CN([C@@H]1Cc2ccsc2C[C@H]1N)C(F)(F)F: 0.0

C11H11NO4 (±1.1 kJ/mol)

CC(=O)O[C@@H]1C(=O)OC[C@H]1c1ccncc1: 2.2
CC(=O)O[C@@H]1C(=O)OC[C@@H]1c1ccncc1: 0.0

C14H20N4O4S (±1.4 kJ/mol)

C[C@@H]1C[C@@H](Sc2nc(O)nc3c2[C@@H](NO)CO3)CN[C@]1(C)C=O: 13.9
C[C@@H]1C[C@@H](Sc2nc(O)nc3c2[C@@H](NO)CO3)CN[C@@]1(C)C=O: 5.3
C[C@@H]1C[C@@H](Sc2nc(O)nc3c2[C@H](NO)CO3)CN[C@]1(C)C=O: 1.5
C[C@@H]1C[C@@H](Sc2nc(O)nc3c2[C@H](NO)CO3)CN[C@@]1(C)C=O: 0.0